Reaction thermochemistry, computed (isolated molecules, 298.15 K, machine-learned potential, ±0.03 eV):

reaction	type	reaction enthalpy (eV)	ΔG (eV)
CC(=O)OC1CCC(O)CC1 + methane (C) -> ethane (CC) + O=COC1CCC(O)CC1	exchange of groups with methane	0.431	0.429
CC(=O)OC1CCC(O)CC1 + water (O) -> acetic acid (CC(=O)O) + OC1CCC(O)CC1	hydrolysis of the C(=O)-O bond	0.184	0.125
CC(=O)OC1CCC(O)CC1 + chlorine (ClCl) -> CC(=O)OC1(Cl)CCC(O)CC1 + hydrogen chloride (Cl)	chlorination of a saturated carbon	-1.288	-1.227
CC(=O)OC1CCC(O)CC1 -> CC(=O)OC1CC=CCC1 + water (O)	loss of water	0.454	-0.042
CC(=O)OC1CCC(O)CC1 + chlorine (ClCl) -> CC(=O)OC1CCC(O)C(Cl)C1 + hydrogen chloride (Cl)	chlorination of a saturated carbon	-1.407	-1.373
CC(=O)OC1CCC(O)CC1 -> CC(=O)OC1CCC(=O)CC1 + hydrogen ([H][H])	loss of hydrogen from the alcohol	0.662	0.279
CC(C)C=CCC(N)=O + hydrogen chloride (Cl) -> CC(C)C(Cl)CCC(N)=O	addition of hydrogen chloride to the C=C bond	-0.704	-0.217
CC(C)C=CCC(N)=O + hydrogen chloride (Cl) -> CC(C)CC(Cl)CC(N)=O	addition of hydrogen chloride to the C=C bond	-0.666	-0.172
CC(C)C=CCC(N)=O + methane (C) -> acetamide (CC(N)=O) + CC=CC(C)C	exchange of groups with methane	0.127	-0.013
CC(C)C=CCC(N)=O + chlorine (ClCl) -> CC(C=CCC(N)=O)CCl + hydrogen chloride (Cl)	chlorination of a saturated carbon	-1.308	-1.262
CC(C)C=CCC(N)=O + water (O) -> CC(C)CC(O)CC(N)=O	addition of water to the C=C bond	-0.517	0.004
CC(C)C=CCC(N)=O + hydrogen bromide (Br) -> CC(C)C(Br)CCC(N)=O	addition of hydrogen bromide to the C=C bond	-0.810	-0.309
CC(C)C=CCC(N)=O + hydrogen ([H][H]) -> CC(C)CCCC(N)=O	hydrogenation of the C=C bond	-1.200	-0.817
CC(C)C=CCC(N)=O + water (O) -> CC(C)C(O)CCC(N)=O	addition of water to the C=C bond	-0.511	0.035
COCNC(=O)c1cccc(CO)c1 -> COCNC(=O)c1cccc(C=O)c1 + hydrogen ([H][H])	loss of hydrogen from the alcohol	0.609	0.248
COCNC(=O)c1cccc(CO)c1 + water (O) -> COCN + O=C(O)c1cccc(CO)c1	hydrolysis of the C(=O)-N bond	0.151	0.074
COCNC(=O)c1cccc(CO)c1 + methane (C) -> methanol (CO) + COCNC(=O)c1cccc(C)c1	exchange of groups with methane	0.198	0.089
COCNC(=O)c1cccc(CO)c1 + nitric acid (O[N+](=O)[O-]) -> COCNC(=O)c1cc(CO)cc([N+](=O)[O-])c1 + water (O)	nitration of the aromatic ring with nitric acid	-1.279	-1.214
COCNC(=O)c1cccc(CO)c1 + chlorine (ClCl) -> COC(Cl)NC(=O)c1cccc(CO)c1 + hydrogen chloride (Cl)	chlorination of a saturated carbon	-1.368	-1.345
COCNC(=O)c1cccc(CO)c1 + chlorine (ClCl) -> O=C(NCOCCl)c1cccc(CO)c1 + hydrogen chloride (Cl)	chlorination of a saturated carbon	-1.365	-1.321
COCNC(=O)c1cccc(CO)c1 + chlorine (ClCl) -> COCNC(=O)c1cccc(CO)c1Cl + hydrogen chloride (Cl)	chlorination of the aromatic ring	-1.141	-1.100
COCNC(=O)c1cccc(CO)c1 + chlorine (ClCl) -> COCNC(=O)c1cc(Cl)cc(CO)c1 + hydrogen chloride (Cl)	chlorination of the aromatic ring	-1.256	-1.232
COc1nccc(C(C)(C)C)n1 + chlorine (ClCl) -> COc1ncc(Cl)c(C(C)(C)C)n1 + hydrogen chloride (Cl)	chlorination of the aromatic ring	-1.041	-1.018
COc1nccc(C(C)(C)C)n1 + nitric acid (O[N+](=O)[O-]) -> COc1nc([N+](=O)[O-])cc(C(C)(C)C)n1 + water (O)	nitration of the aromatic ring with nitric acid	-1.212	-1.151
COc1nccc(C(C)(C)C)n1 + chlorine (ClCl) -> CC(C)(C)c1ccnc(OCCl)n1 + hydrogen chloride (Cl)	chlorination of a saturated carbon	-1.283	-1.250
COc1nccc(C(C)(C)C)n1 + methane (C) -> ethane (CC) + COc1nccc(C(C)C)n1	exchange of groups with methane	0.191	0.119
COc1nccc(C(C)(C)C)n1 + nitric acid (O[N+](=O)[O-]) -> COc1ncc([N+](=O)[O-])c(C(C)(C)C)n1 + water (O)	nitration of the aromatic ring with nitric acid	-0.919	-0.861
COc1nccc(C(C)(C)C)n1 + chlorine (ClCl) -> COc1nccc(C(C)(C)CCl)n1 + hydrogen chloride (Cl)	chlorination of a saturated carbon	-1.261	-1.230
COc1nccc(C(C)(C)C)n1 + chlorine (ClCl) -> COc1nc(Cl)cc(C(C)(C)C)n1 + hydrogen chloride (Cl)	chlorination of the aromatic ring	-1.356	-1.331